## Calculated torsional profiles of FC(F)(F)c1ccnc(-c2cccs2)n1 (isolated molecules, the rest relaxed at each angle, atoms numbered as in the SMILES, hydrogens last, ±0.1 kcal/mol)

{"f1_c2_c5_c6_angle_degrees": -120, "torsional_energy_kcal_per_mol": 0.0}
{"f1_c2_c5_c6_angle_degrees": -60, "torsional_energy_kcal_per_mol": 0.8}
{"f1_c2_c5_c6_angle_degrees": 0, "torsional_energy_kcal_per_mol": 0.0}
{"f1_c2_c5_c6_angle_degrees": 60, "torsional_energy_kcal_per_mol": 0.8}
{"f1_c2_c5_c6_angle_degrees": 120, "torsional_energy_kcal_per_mol": 0.0}
{"f1_c2_c5_c6_angle_degrees": 180, "torsional_energy_kcal_per_mol": 0.8}